## Computed conformers (isolated molecules, atoms numbered as in the SMILES, hydrogens last, machine-learned potential, ±0.1 kcal/mol)

### C=C[C@H](O/C=C/c1ccc(Cl)cc1)B(O)O

conformer	shape	ΔE (kcal/mol)
1	C1-C2-C3-O4 6°; C2-C3-O4-C5 166°; C3-O4-C5-C6 3°; C5-C6-C7-C8 -153°; C2-C3-B14-O15 -80°	0.00
2	C1-C2-C3-O4 -135°; C2-C3-O4-C5 167°; C3-O4-C5-C6 3°; C5-C6-C7-C8 -156°; C2-C3-B14-O15 91°	0.90
3	C1-C2-C3-O4 -137°; C2-C3-O4-C5 171°; C3-O4-C5-C6 0°; C5-C6-C7-C8 -21°; C2-C3-B14-O15 -89°	0.98

### C=C[C@H](O/C=C\c1ccc(Cl)cc1)B(O)O

conformer	shape	ΔE (kcal/mol)
1	C1-C2-C3-O4 9°; C2-C3-O4-C5 70°; C3-O4-C5-C6 -179°; C5-C6-C7-C8 155°; C2-C3-B14-O15 -68°	0.00
2	C1-C2-C3-O4 -127°; C2-C3-O4-C5 73°; C3-O4-C5-C6 -177°; C5-C6-C7-C8 16°; C2-C3-B14-O15 128°	0.53
3	C1-C2-C3-O4 -134°; C2-C3-O4-C5 166°; C3-O4-C5-C6 171°; C5-C6-C7-C8 -173°; C2-C3-B14-O15 102°	2.20
4	C1-C2-C3-O4 -133°; C2-C3-O4-C5 177°; C3-O4-C5-C6 172°; C5-C6-C7-C8 3°; C2-C3-B14-O15 -92°	7.43
5	C1-C2-C3-O4 -119°; C2-C3-O4-C5 -63°; C3-O4-C5-C6 174°; C5-C6-C7-C8 1°; C2-C3-B14-O15 48°	8.94

### C=C[C@H](O/C=C/c1ccc(Cl)cc1)C(C)(C)C

conformer	shape	ΔE (kcal/mol)
1	C1-C2-C3-O4 -138°; C2-C3-O4-C5 78°; C3-O4-C5-C6 -4°; C5-C6-C7-C8 155°; C2-C3-C14-C15 178°	0.00
2	C1-C2-C3-O4 11°; C2-C3-O4-C5 82°; C3-O4-C5-C6 -9°; C5-C6-C7-C8 156°; C2-C3-C14-C15 -57°	0.02
3	C1-C2-C3-O4 -124°; C2-C3-O4-C5 70°; C3-O4-C5-C6 -172°; C5-C6-C7-C8 -164°; C2-C3-C14-C15 -179°	0.37
4	C1-C2-C3-O4 10°; C2-C3-O4-C5 75°; C3-O4-C5-C6 175°; C5-C6-C7-C8 157°; C2-C3-C14-C15 -175°	0.40
5	C1-C2-C3-O4 -123°; C2-C3-O4-C5 70°; C3-O4-C5-C6 -162°; C5-C6-C7-C8 -155°; C2-C3-C14-C15 61°	0.47